# Calculated reaction enthalpies from bond strengths (gas phase, 298.15 K, bond dissociation enthalpies in kJ/mol, ±2 kJ/mol)

C#CCCOc1ccnnc1 + C → CCCOc1ccnnc1 + C#C: ΔH 25.3 kJ/mol
  broken: C-C in C#CCCOc1ccnnc1 525.5, C-H in C 438.0
  formed: C-C in CCCOc1ccnnc1 381.0, C-H in C#C 557.2